# Reaction enthalpies from bond strengths (calculated, gas phase, 298.15 K, bond dissociation enthalpies in kcal/mol, from a machine-learned potential, ±0.5 kcal/mol)

C#CN1CCC(N)C1 + N -> NN + C#CN1CCCC1: ΔH 28.8 kcal/mol
  broken: N-C in C#CN1CCC(N)C1 84.6, N-H in N 107.2
  formed: N-N in NN 65.4, C-H in C#CN1CCCC1 97.6